Calculated conformers (gas phase, atoms numbered as in the SMILES, hydrogens last, from a machine-learned potential, ±0.4 kJ/mol):

C#CC/C(CCF)=N\C:

conformer: shape | relative energy (kJ/mol)
- 1: C2-C3-C4-C5 -91°; C3-C4-C5-C6 175°; C4-C5-C6-F7 -179° | 0.0
- 2: C2-C3-C4-C5 -88°; C3-C4-C5-C6 -88°; C4-C5-C6-F7 62° | 1.7
- 3: C2-C3-C4-C5 -51°; C3-C4-C5-C6 -46°; C4-C5-C6-F7 -55° | 3.8
- 4: C2-C3-C4-C5 -103°; C3-C4-C5-C6 64°; C4-C5-C6-F7 -71° | 5.0
- 5: C2-C3-C4-C5 -87°; C3-C4-C5-C6 -85°; C4-C5-C6-F7 174° | 6.9

COC(N)(CB(O)O)OC:

- 1: C1-O2-C3-N4 -60°; O2-C3-N4-H14 75°; O2-C3-C5-B6 -177°; C3-C5-B6-O7 -35°; C5-B6-O7-H18 4°; hydrogen bond O7-H···N4 1.96 Å | 0.0
- 2: C1-O2-C3-N4 177°; O2-C3-N4-H14 165°; O2-C3-C5-B6 175°; C3-C5-B6-O7 -142°; C5-B6-O7-H18 4°; hydrogen bond O8-H···O9 1.95 Å | 17.1
- 3: C1-O2-C3-N4 -55°; O2-C3-N4-H14 70°; O2-C3-C5-B6 -170°; C3-C5-B6-O7 -166°; C5-B6-O7-H18 2°; hydrogen bond O8-H···O9 2.02 Å | 18.4
- 4: C1-O2-C3-N4 63°; O2-C3-N4-H14 45°; O2-C3-C5-B6 -172°; C3-C5-B6-O7 -33°; C5-B6-O7-H18 6°; hydrogen bond O7-H···N4 2.01 Å | 27.6